Effects of one substituent, calculated (isolated molecules, 298.15 K, ±0.02 eV)

Bond dissociation enthalpy:

substituent: molecule; product; bond dissociation enthalpy (eV)
- carbamoyl: C=Cc1ccc2ccc(C(N)=O)cc2n1; C=Cc1ccc2ccc(C(N)=O)[c]c2n1 + [H]; 4.898
- tert-butyl: C=Cc1ccc2ccc(C(C)(C)C)cc2n1; C=Cc1ccc2ccc(C(C)(C)C)[c]c2n1 + [H]; 4.925
- aminomethyl: C=Cc1ccc2ccc(CN)cc2n1; C=Cc1ccc2ccc(CN)[c]c2n1 + [H]; 4.978
- H: C=Cc1ccc2ccccc2n1; C=Cc1ccc2ccc[c]c2n1 + [H]; 4.982
- hydroxymethyl: C=Cc1ccc2ccc(CO)cc2n1; C=Cc1ccc2ccc(CO)[c]c2n1 + [H]; 4.982
- hydroxy: C=Cc1ccc2ccc(O)cc2n1; C=Cc1ccc2ccc(O)[c]c2n1 + [H]; 5.022
- ethynyl: C#Cc1ccc2ccc(C=C)nc2c1; C#Cc1[c]c2nc(C=C)ccc2cc1 + [H]; 5.038
- cyano: C=Cc1ccc2ccc(C#N)cc2n1; C=Cc1ccc2ccc(C#N)[c]c2n1 + [H]; 5.060

- ethynyl: C#CC1CN(N(C)C)CCO1; C#CC1CN(N(C)C)C[CH]O1 + [H]; 4.212
- ethyl: CCC1CN(N(C)C)CCO1; CCC1CN(N(C)C)C[CH]O1 + [H]; 4.219
- methoxy: COC1CN(N(C)C)CCO1; COC1CN(N(C)C)C[CH]O1 + [H]; 4.222
- H: CN(C)N1CCOCC1; CN(C)N1C[CH]OCC1 + [H]; 4.223
- methyl: CC1CN(N(C)C)CCO1; CC1CN(N(C)C)C[CH]O1 + [H]; 4.223
- mercapto: CN(C)N1CCOC(S)C1; CN(C)N1C[CH]OC(S)C1 + [H]; 4.233
- nitro: CN(C)N1CCOC([N+](=O)[O-])C1; CN(C)N1C[CH]OC([N+](=O)[O-])C1 + [H]; 4.295
- chloro: CN(C)N1CCOC(Cl)C1; CN(C)N1C[CH]OC(Cl)C1 + [H]; 4.453

Proton affinity:

substituent: molecule; product; proton affinity (eV)
- oxiranyl: O=CN(CCO)CC1CO1; OCCN(C=[OH+])CC1CO1; 9.407
- acetoxy: CC(=O)OCN(C=O)CCO; CC(=O)OCN(C=[OH+])CCO; 9.470
- H: CN(C=O)CCO; CN(C=[OH+])CCO; 9.481
- vinyl: C=CCN(C=O)CCO; C=CCN(C=[OH+])CCO; 9.561
- 2-thienyl: O=CN(CCO)Cc1cccs1; OCCN(C=[OH+])Cc1cccs1; 9.600
- 2-oxopropyl: CC(=O)CCN(C=O)CCO; CC(=O)CCN(C=[OH+])CCO; 9.729